Computed conformers (isolated molecules, atoms numbered as in the SMILES, hydrogens last, from a machine-learned potential, ±0.1 kcal/mol):

**C#CCC/C(=N\CCC(C)=O)OC**

conformer	shape	ΔE (kcal/mol)
1	C2-C3-C4-C5 -61°; C3-C4-C5-N6 108°; C5-N6-C7-C8 -163°; N6-C7-C8-C9 65°; C7-C8-C9-C10 -105°	0.00
2	C2-C3-C4-C5 61°; C3-C4-C5-N6 -127°; C5-N6-C7-C8 96°; N6-C7-C8-C9 177°; C7-C8-C9-C10 -176°	1.14
3	C2-C3-C4-C5 -63°; C3-C4-C5-N6 112°; C5-N6-C7-C8 -174°; N6-C7-C8-C9 -180°; C7-C8-C9-C10 -180°	1.27
4	C2-C3-C4-C5 180°; C3-C4-C5-N6 96°; C5-N6-C7-C8 -174°; N6-C7-C8-C9 -179°; C7-C8-C9-C10 179°	1.69
5	C2-C3-C4-C5 -179°; C3-C4-C5-N6 -91°; C5-N6-C7-C8 -104°; N6-C7-C8-C9 -175°; C7-C8-C9-C10 178°	1.73

**C#CCC/C(=N/CCC=C)OC**

conformer	shape	ΔE (kcal/mol)
1	C2-C3-C4-C5 -180°; C3-C4-C5-N6 1°; C5-N6-C7-C8 179°; N6-C7-C8-C9 180°; C7-C8-C9-C10 0°	0.00
2	C2-C3-C4-C5 -180°; C3-C4-C5-N6 -1°; C5-N6-C7-C8 85°; N6-C7-C8-C9 61°; C7-C8-C9-C10 123°	0.26
3	C2-C3-C4-C5 -72°; C3-C4-C5-N6 -14°; C5-N6-C7-C8 -85°; N6-C7-C8-C9 -180°; C7-C8-C9-C10 116°	1.13
4	C2-C3-C4-C5 -177°; C3-C4-C5-N6 -95°; C5-N6-C7-C8 178°; N6-C7-C8-C9 177°; C7-C8-C9-C10 119°	1.30
5	C2-C3-C4-C5 65°; C3-C4-C5-N6 70°; C5-N6-C7-C8 177°; N6-C7-C8-C9 176°; C7-C8-C9-C10 118°	1.31

**C#CCC/C(=N\CCC=C)OC**

conformer	shape	ΔE (kcal/mol)
1	C2-C3-C4-C5 -65°; C3-C4-C5-N6 108°; C5-N6-C7-C8 103°; N6-C7-C8-C9 -72°; C7-C8-C9-C10 108°	0.00
2	C2-C3-C4-C5 179°; C3-C4-C5-N6 90°; C5-N6-C7-C8 106°; N6-C7-C8-C9 -71°; C7-C8-C9-C10 107°	0.16
3	C2-C3-C4-C5 62°; C3-C4-C5-N6 -130°; C5-N6-C7-C8 93°; N6-C7-C8-C9 176°; C7-C8-C9-C10 117°	0.26
4	C2-C3-C4-C5 -63°; C3-C4-C5-N6 112°; C5-N6-C7-C8 -178°; N6-C7-C8-C9 -64°; C7-C8-C9-C10 -122°	0.36
5	C2-C3-C4-C5 -65°; C3-C4-C5-N6 110°; C5-N6-C7-C8 93°; N6-C7-C8-C9 173°; C7-C8-C9-C10 117°	0.42

**C#CCC/C(=N/COC(C)=O)OC**

conformer	shape	ΔE (kcal/mol)
1	C2-C3-C4-C5 180°; C3-C4-C5-N6 -1°; C5-N6-C7-O8 -175°; N6-C7-O8-C9 78°; C7-O8-C9-C10 -176°	0.00
2	C2-C3-C4-C5 -180°; C3-C4-C5-N6 0°; C5-N6-C7-O8 -180°; N6-C7-O8-C9 -180°; C7-O8-C9-C10 -180°	0.74
3	C2-C3-C4-C5 65°; C3-C4-C5-N6 74°; C5-N6-C7-O8 -174°; N6-C7-O8-C9 79°; C7-O8-C9-C10 -176°	1.59
4	C2-C3-C4-C5 177°; C3-C4-C5-N6 98°; C5-N6-C7-O8 -170°; N6-C7-O8-C9 79°; C7-O8-C9-C10 -175°	1.70